Conformers (calculated, gas phase, atoms numbered as in the SMILES, hydrogens last, ±0.1 kcal/mol):

**CC(=O)OCNc1ccnc(C)c1C**

conformer,shape,relative energy (kcal/mol)
1,C1-C2-O4-C5 178°; C2-O4-C5-N6 -69°; O4-C5-N6-C7 -65°; C5-N6-C7-C8 -11°,0.00
2,C1-C2-O4-C5 -179°; C2-O4-C5-N6 174°; O4-C5-N6-C7 -69°; C5-N6-C7-C8 -10°,2.47
3,C1-C2-O4-C5 178°; C2-O4-C5-N6 -178°; O4-C5-N6-C7 68°; C5-N6-C7-C8 11°,2.51
4,C1-C2-O4-C5 178°; C2-O4-C5-N6 -67°; O4-C5-N6-C7 -55°; C5-N6-C7-C8 117°,2.52

**CC(=O)OCc1cccc2[nH]c(C)nc12**

conformer,shape,relative energy (kcal/mol)
1,C1-C2-O4-C5 -178°; C2-O4-C5-C6 87°; O4-C5-C6-C7 -91°,0.00
2,C1-C2-O4-C5 -179°; C2-O4-C5-C6 86°; O4-C5-C6-C7 -93°,0.01
3,C1-C2-O4-C5 -179°; C2-O4-C5-C6 -177°; O4-C5-C6-C7 7°,0.51
4,C1-C2-O4-C5 179°; C2-O4-C5-C6 179°; O4-C5-C6-C7 -94°,0.62
5,C1-C2-O4-C5 -179°; C2-O4-C5-C6 -175°; O4-C5-C6-C7 55°,0.95

**CC(=O)OCc1cnccc1CCNc1ccn(C=O)c1**

conformer,shape,relative energy (kcal/mol)
1,C1-C2-O4-C5 -177°; C2-O4-C5-C6 171°; O4-C5-C6-C7 36°; C10-C11-C12-C13 -73°; C11-C12-C13-N14 -56°,0.00
2,C1-C2-O4-C5 180°; C2-O4-C5-C6 163°; O4-C5-C6-C7 1°; C10-C11-C12-C13 -65°; C11-C12-C13-N14 -54°,0.12
3,C1-C2-O4-C5 179°; C2-O4-C5-C6 129°; O4-C5-C6-C7 103°; C10-C11-C12-C13 -68°; C11-C12-C13-N14 -65°,0.82
4,C1-C2-O4-C5 -176°; C2-O4-C5-C6 82°; O4-C5-C6-C7 -108°; C10-C11-C12-C13 -89°; C11-C12-C13-N14 59°,1.42
5,C1-C2-O4-C5 179°; C2-O4-C5-C6 180°; O4-C5-C6-C7 107°; C10-C11-C12-C13 75°; C11-C12-C13-N14 59°,2.08